Calculated forces (±0.2 kcal/mol/Å), one bond to hydrogen stretched or pressed. Atoms in the order of the SMILES, hydrogens last

molecule,bond,relaxed length (Å),length (Å),"force on H, away from its neighbour (kcal/mol/Å)",energy above the relaxed shape (kcal/mol)
C=CO[C@H](/C=C/CC)CC(=O)O,O12–H26,0.966,1.159,-117.0,14.0
CC(C)/C(=C\S(C)(=O)=O)C1CC1,C1–H13,1.089,1.416,-102.5,22.6
C=C(C)COC(=O)Cc1ccc(Cl)cc1,C10–H25,1.082,1.406,-109.6,24.0